Vibrations (calculated, isolated molecules, harmonic):

**CCO[C@@]12CNC[C@H]1CC[C@H](N(C)c1cc(C(C)=O)n(C)c1)N2, C17H28N4O2**

Vibrational wavenumbers, cm⁻¹: 18, 25, 34, 48, 66, 88, 96, 103, 118, 132, 145, 152, 164, 190, 196, 211, 227, 251, 263, 271, 284, 302, 312, 322, 332, 374, 388, 407, 438, 460, 510, 520, 540, 550, 558, 584, 619, 647, 648, 662, 671, 734, 744, 762, 788, 797, 809, 818, 831, 854, 874, 909, 932, 951, 961, 970, 988, 1001, 1026, 1030, 1046, 1082, 1084, 1094, 1107, 1110, 1120, 1131, 1142, 1153, 1153, 1158, 1161, 1170, 1189, 1210, 1219, 1227, 1238, 1248, 1259, 1278, 1282, 1302, 1312, 1326, 1342, 1349, 1366, 1378, 1388, 1393, 1400, 1403, 1417, 1427, 1432, 1434, 1448, 1456, 1461, 1472, 1477, 1486, 1487, 1487, 1491, 1492, 1498, 1507, 1508, 1510, 1514, 1523, 1525, 1528, 1538, 1620, 1712, 2976, 2988, 3023, 3029, 3032, 3040, 3042, 3046, 3047, 3048, 3050, 3066, 3078, 3085, 3088, 3099, 3106, 3121, 3126, 3131, 3150, 3151, 3155, 3164, 3252, 3266, 3512, 3571
Zero-point energy: 1175 kJ/mol
Entropy at 298.15 K (vibrations below 60 cm^-1 counted as 60): 667.3 J/(mol K)
Rotational constants (GHz): 0.503, 0.132, 0.117

**C1C[C@@H]2COCS[C@H]2CCS1, C8H14OS2**

Vibrational wavenumbers, cm⁻¹: 63, 92, 133, 188, 254, 258, 299, 335, 348, 379, 399, 434, 458, 495, 582, 657, 715, 741, 767, 827, 846, 885, 928, 935, 966, 985, 1029, 1047, 1064, 1083, 1099, 1136, 1160, 1170, 1187, 1230, 1249, 1261, 1278, 1292, 1302, 1335, 1338, 1341, 1359, 1390, 1395, 1401, 1413, 1465, 1479, 1484, 1491, 1497, 1505, 2958, 2999, 3001, 3016, 3024, 3048, 3051, 3054, 3065, 3078, 3099, 3100, 3106, 3132
Zero-point energy: 563 kJ/mol
Entropy at 298.15 K (vibrations below 60 cm^-1 counted as 60): 422.1 J/(mol K)
Rotational constants (GHz): 1.573, 0.577, 0.456

**NN[C@@H]1CC[C@@H](/N=C/OC(=O)c2cnoc2)SC1, C10H14N4O3S**

Vibrational wavenumbers, cm⁻¹: 17, 23, 43, 58, 84, 101, 111, 134, 165, 190, 210, 229, 248, 264, 302, 340, 357, 378, 404, 437, 459, 477, 511, 541, 595, 636, 640, 712, 771, 773, 824, 837, 855, 861, 876, 890, 917, 921, 925, 939, 964, 997, 1006, 1048, 1082, 1088, 1095, 1108, 1146, 1162, 1165, 1180, 1189, 1220, 1231, 1251, 1274, 1296, 1303, 1316, 1326, 1339, 1375, 1387, 1389, 1405, 1432, 1470, 1485, 1494, 1499, 1514, 1634, 1683, 1746, 1811, 2938, 3026, 3033, 3043, 3048, 3072, 3095, 3110, 3165, 3264, 3282, 3431, 3525, 3572
Zero-point energy: 663 kJ/mol
Entropy at 298.15 K (vibrations below 60 cm^-1 counted as 60): 561.0 J/(mol K)
Rotational constants (GHz): 1.556, 0.113, 0.108

**NN[C@@H]1CC[C@H](/N=C/OC(=O)c2cnoc2)SC1, C10H14N4O3S**

Vibrational wavenumbers, cm⁻¹: 19, 26, 32, 64, 71, 99, 106, 145, 158, 191, 222, 238, 244, 283, 314, 331, 345, 374, 411, 419, 478, 506, 539, 595, 606, 636, 663, 696, 747, 773, 787, 837, 842, 860, 866, 892, 916, 917, 925, 959, 977, 998, 1004, 1011, 1074, 1097, 1097, 1108, 1128, 1160, 1163, 1179, 1190, 1208, 1221, 1275, 1291, 1295, 1311, 1318, 1327, 1348, 1359, 1370, 1392, 1408, 1432, 1459, 1486, 1494, 1496, 1512, 1632, 1676, 1733, 1811, 2966, 3026, 3032, 3045, 3057, 3079, 3094, 3119, 3145, 3264, 3282, 3456, 3482, 3578
Zero-point energy: 663 kJ/mol
Entropy at 298.15 K (vibrations below 60 cm^-1 counted as 60): 560.9 J/(mol K)
Rotational constants (GHz): 1.225, 0.117, 0.114

**O=C(O)C/C(=C\c1cccs1)C1CC1, C11H12O2S**

Vibrational wavenumbers, cm⁻¹: 24, 53, 56, 83, 96, 123, 147, 208, 228, 259, 352, 396, 420, 485, 515, 550, 572, 592, 616, 647, 713, 734, 760, 769, 803, 828, 841, 868, 871, 894, 908, 933, 935, 948, 988, 1050, 1073, 1080, 1086, 1096, 1137, 1142, 1147, 1204, 1211, 1241, 1266, 1290, 1310, 1367, 1381, 1398, 1423, 1470, 1472, 1482, 1516, 1567, 1691, 1808, 3059, 3139, 3141, 3152, 3158, 3161, 3215, 3226, 3231, 3245, 3253, 3764
Zero-point energy: 543 kJ/mol
Entropy at 298.15 K (vibrations below 60 cm^-1 counted as 60): 487.8 J/(mol K)
Rotational constants (GHz): 0.844, 0.424, 0.296

**c1nc(OC[C@@H]2CCCCCCS2)n[nH]1, C10H17N3OS**

Vibrational wavenumbers, cm⁻¹: 28, 34, 53, 99, 128, 165, 208, 219, 237, 266, 296, 314, 332, 374, 389, 438, 469, 476, 519, 569, 659, 665, 713, 726, 761, 770, 783, 843, 866, 875, 887, 929, 969, 985, 990, 1007, 1017, 1068, 1075, 1091, 1103, 1118, 1123, 1138, 1160, 1184, 1211, 1229, 1265, 1268, 1281, 1302, 1323, 1329, 1333, 1346, 1367, 1369, 1390, 1394, 1399, 1404, 1412, 1463, 1480, 1484, 1486, 1490, 1493, 1500, 1516, 1534, 1589, 3014, 3018, 3024, 3036, 3037, 3042, 3053, 3061, 3070, 3073, 3077, 3084, 3095, 3123, 3139, 3271, 3689
Zero-point energy: 722 kJ/mol
Entropy at 298.15 K (vibrations below 60 cm^-1 counted as 60): 495.2 J/(mol K)
Rotational constants (GHz): 0.877, 0.320, 0.306